# Computed proton affinities (isolated molecules, 298.15 K, machine-learned potential, ±0.5 kcal/mol)

## COC(=O)CNC(=O)CN

ion formed,atom,proton affinity (kcal/mol)
COC(=O)CNC(=[OH+])CN,O,222.4
COC(=O)CNC(=O)C[NH3+],N,221.9

## COC(=O)CNC(=O)CNC(C)=O

ion formed,atom,proton affinity (kcal/mol)
COC(=O)CNC(=[OH+])CNC(C)=O,O,221.4
COC(=O)CNC(=O)CNC(C)=[OH+],O,218.8

## COC(=O)CNC(=O)CN[N+](=O)[O-]

ion formed,atom,proton affinity (kcal/mol)
COC(=O)CNC(=[OH+])CN[N+](=O)[O-],O,211.5
COC(=O)CNC(=O)C[NH2+][N+](=O)[O-],N,196.5

## COC(=O)CNC(=O)CO

ion formed,atom,proton affinity (kcal/mol)
COC(=O)CNC(=[OH+])CO,O,216.9

## COC(=O)CNC(=O)COO

ion formed,atom,proton affinity (kcal/mol)
COC(=O)CNC(=[OH+])COO,O,216.6

## COC(=O)CNC(=O)COP(=O)(OC)OC

ion formed,atom,proton affinity (kcal/mol)
COC(=O)CNC(=[OH+])COP(=O)(OC)OC,O,224.9
COC(=[OH+])CNC(=O)COP(=O)(OC)OC,O,223.7

## COC(=O)CNC(=O)COS(=O)(=O)O

ion formed,atom,proton affinity (kcal/mol)
COC(=O)CNC(=[OH+])COS(=O)(=O)O,O,206.0

## COC(=O)CNC(=O)CS

ion formed,atom,proton affinity (kcal/mol)
COC(=O)CNC(=[OH+])CS,O,213.0